Reaction thermochemistry, calculated (gas phase, 298.15 K, ±3 kJ/mol)

reaction: type; heat of reaction (kJ/mol); Gibbs energy of reaction (kJ/mol)
CCCNC(=O)CCCl + chlorine (ClCl) -> CCCNC(=O)CC(Cl)Cl + hydrogen chloride (Cl): chlorination of a saturated carbon; -113; -109